Computed enthalpies of homolysis of CC(C)(C)C1CCN(Br)CC1 (isolated molecules, 298.15 K, some bonds left out, ±2 kJ/mol)

bond: radicals formed, enthalpy of homolysis (kJ/mol)
- Br-N: CC(C)(C)C1CC[N]CC1 + [Br], 206
- C-C: C[C](C)C + BrN1CC[CH]CC1, 352
- C-C: [CH3] + C[C](C)C1CCN(Br)CC1, 360
- C-H: CC(C)(C)[C]1CCN(Br)CC1 + [H], 409
- C-H: CC(C)(C)C1[CH]CN(Br)CC1 + [H], 417
- C-H: [CH2]C(C)(C)C1CCN(Br)CC1 + [H], 425